Enthalpies of homolysis, computed (gas phase, 298.15 K, ±2 kJ/mol)

Fc1ncc(NC2CCCC2Cl)nn1

| bond | radicals formed | enthalpy of homolysis (kJ/mol) |
| --- | --- | --- |
| C-F | [F] (fluorine atom) + ClC1CCCC1Nc1cn[c]nn1 | 537 |
| C-N | Fc1nc[c]nn1 + [NH]C1CCCC1Cl | 444 |
| C-H | Fc1n[c]c(NC2CCCC2Cl)nn1 + [H] (hydrogen atom) | 439 |
| C-H | Fc1ncc(NC2[CH]CCC2Cl)nn1 + [H] (hydrogen atom) | 413 |
| C-H | Fc1ncc(NC2C[CH]CC2Cl)nn1 + [H] (hydrogen atom) | 407 |
| C-H | Fc1ncc(NC2CCC[C]2Cl)nn1 + [H] (hydrogen atom) | 405 |
| C-H | Fc1ncc(NC2CC[CH]C2Cl)nn1 + [H] (hydrogen atom) | 401 |
| N-H | Fc1ncc([N]C2CCCC2Cl)nn1 + [H] (hydrogen atom) | 398 |
| C-H | Fc1ncc(N[C]2CCCC2Cl)nn1 + [H] (hydrogen atom) | 377 |
| C-Cl | Fc1ncc(NC2[CH]CCC2)nn1 + [Cl] (chlorine atom) | 358 |
| C-N | [NH]c1cnc(F)nn1 + ClC1[CH]CCC1 | 326 |

NC=CC(=O)OCC1CC1

| bond | radicals formed | enthalpy of homolysis (kJ/mol) |
| --- | --- | --- |
| C-H | NC=[C]C(=O)OCC1CC1 + [H] (hydrogen atom) | 488 |
| C-C | [CH]=CN + O=[C]OCC1CC1 | 479 |
| C-N | [NH2] (amino radical) + [CH]=CC(=O)OCC1CC1 | 467 |
| C-H | N[C]=CC(=O)OCC1CC1 + [H] (hydrogen atom) | 460 |
| C-H | NC=CC(=O)OCC1[CH]C1 + [H] (hydrogen atom) | 455 |
| C-H | NC=CC(=O)OC[C]1CC1 + [H] (hydrogen atom) | 449 |
| C-O | NC=C[C]=O + [O]CC1CC1 | 419 |
| C-C | [CH2]OC(=O)C=CN + [CH]1CC1 | 409 |
| C-H | NC=CC(=O)O[CH]C1CC1 + [H] (hydrogen atom) | 402 |
| N-H | [NH]C=CC(=O)OCC1CC1 + [H] (hydrogen atom) | 398 |
| C-O | NC=CC([O])=O + [CH2]C1CC1 | 367 |

C=CC(OCC=CCCl)C1CCC1

| bond | radicals formed | enthalpy of homolysis (kJ/mol) |
| --- | --- | --- |
| C-H | [CH]=CC(OCC=CCCl)C1CCC1 + [H] (hydrogen atom) | 466 |
| C-H | C=CC(OCC=[C]CCl)C1CCC1 + [H] (hydrogen atom) | 462 |
| C-H | C=CC(OC[C]=CCCl)C1CCC1 + [H] (hydrogen atom) | 460 |
| C-H | C=[C]C(OCC=CCCl)C1CCC1 + [H] (hydrogen atom) | 457 |
| C-C | [CH]=CCOC(C=C)C1CCC1 + [CH2]Cl | 421 |
| C-H | C=CC(OCC=CCCl)C1[CH]CC1 + [H] (hydrogen atom) | 420 |
| C-H | C=CC(OCC=CCCl)[C]1CCC1 + [H] (hydrogen atom) | 419 |
| C-H | C=CC(OCC=CCCl)C1C[CH]C1 + [H] (hydrogen atom) | 418 |
| C-C | [CH2]OC(C=C)C1CCC1 + [CH]=CCCl | 414 |
| C-C | [CH]=C (vinyl radical) + ClCC=CCO[CH]C1CCC1 | 406 |
| C-H | C=CC(OCC=C[CH]Cl)C1CCC1 + [H] (hydrogen atom) | 359 |
| C-H | C=C[C](OCC=CCCl)C1CCC1 + [H] (hydrogen atom) | 350 |
| C-H | C=CC(O[CH]C=CCCl)C1CCC1 + [H] (hydrogen atom) | 336 |
| C-C | C=C[CH]OCC=CCCl + [CH]1CCC1 | 311 |
| C-O | C=C[CH]C1CCC1 + [O]CC=CCCl | 311 |
| C-O | C=CC([O])C1CCC1 + [CH2]C=CCCl | 300 |
| C-Cl | [CH2]C=CCOC(C=C)C1CCC1 + [Cl] (chlorine atom) | 295 |

CC(C)(C)c1ccc(O[N+](=O)[O-])cc1

| bond | radicals formed | enthalpy of homolysis (kJ/mol) |
| --- | --- | --- |
| C-H | CC(C)(C)c1c[c]c(O[N+](=O)[O-])cc1 + [H] (hydrogen atom) | 480 |
| C-H | CC(C)(C)c1[c]cc(O[N+](=O)[O-])cc1 + [H] (hydrogen atom) | 468 |
| C-H | [CH2]C(C)(C)c1ccc(O[N+](=O)[O-])cc1 + [H] (hydrogen atom) | 428 |
| C-C | C[C](C)C (tert-butyl radical) + O=[N+]([O-])Oc1cc[c]cc1 | 415 |
| C-O | CC(C)(C)c1cc[c]cc1 + [O][N+](=O)[O-] | 396 |
| C-C | [CH3] (methyl radical) + C[C](C)c1ccc(O[N+](=O)[O-])cc1 | 316 |
| N-O | CC(C)(C)c1ccc([O])cc1 + O=[N+][O-] | 71 |